Calculated bond lengths and angles (isolated molecules, atoms numbered as in the SMILES, hydrogens last)

N#C[C@@H](CCCc1ccncn1)C(=O)c1c[nH]c(C(F)F)n1:

bond: length (Å)
N1#C2: 1.156
C2-C3: 1.463
C3-C4: 1.544
C4-C5: 1.526
C5-C6: 1.534
C6-C7: 1.499
C7:C8: 1.395
C8:C9: 1.382
C9:N10: 1.339
N10:C11: 1.330
C11:N12: 1.333
C3-C13: 1.525
C13=O14: 1.211
C13-C15: 1.472
C15:C16: 1.374
C16:N17: 1.361
N17:C18: 1.362
C18-C19: 1.489
C19-F20: 1.362
C19-F21: 1.359
C18:N22: 1.308
N12:C7: 1.336
N22:C15: 1.379
C3-H23: 1.093
C4-H24: 1.091
C4-H25: 1.090
C5-H26: 1.092
C5-H27: 1.090
C6-H28: 1.089
C6-H29: 1.091
C8-H30: 1.081
C9-H31: 1.082
C11-H32: 1.082
C16-H33: 1.074
N17-H34: 1.005
C19-H35: 1.087

angle: value (degrees)
N1-C2-C3: 176.3
C2-C3-C4: 110.8
C2-C3-C13: 110.6
C4-C3-C13: 109.1
C3-C4-C5: 113.9
C4-C5-C6: 114.3
C5-C6-C7: 112.2
C6-C7-C8: 122.0
C6-C7-N12: 117.3
C8-C7-N12: 120.7
C7-C8-C9: 117.4
C8-C9-N10: 122.4
C9-N10-C11: 115.3
N10-C11-N12: 127.3

FC(F)c1cscc1C(F)(F)F:

bond: length (Å)
F1-C2: 1.356
C2-F3: 1.358
C2-C4: 1.496
C4:C5: 1.364
C5:S6: 1.706
S6:C7: 1.704
C7:C8: 1.365
C8-C9: 1.494
C9-F10: 1.342
C9-F11: 1.336
C9-F12: 1.334
C8:C4: 1.428
C2-H13: 1.088
C5-H14: 1.076
C7-H15: 1.076

angle: value (degrees)
F1-C2-F3: 107.3
F1-C2-C4: 109.7
F3-C2-C4: 110.2
C2-C4-C5: 123.0
C2-C4-C8: 125.3
C5-C4-C8: 111.7
C4-C5-S6: 112.0
C5-S6-C7: 92.2
S6-C7-C8: 111.6
C7-C8-C9: 122.4
C7-C8-C4: 112.6
C9-C8-C4: 125.0
C8-C9-F10: 111.2
C8-C9-F11: 111.4

CC(=O)NCC[C@@H](Br)C(C)=O:

bond: length (Å)
C1-C2: 1.504
C2=O3: 1.224
C2-N4: 1.355
N4-C5: 1.448
C5-C6: 1.531
C6-C7: 1.515
C7-Br8: 1.969
C7-C9: 1.524
C9-C10: 1.500
C9=O11: 1.211
C1-H12: 1.085
C1-H13: 1.090
C1-H14: 1.088
N4-H15: 1.004
C5-H16: 1.089
C5-H17: 1.089
C6-H18: 1.090
C6-H19: 1.090
C7-H20: 1.087
C10-H21: 1.091
C10-H22: 1.086
C10-H23: 1.088

angle: value (degrees)
C1-C2-O3: 122.3
C1-C2-N4: 115.8
O3-C2-N4: 121.8
C2-N4-C5: 121.3
N4-C5-C6: 115.5
C5-C6-C7: 114.1
C6-C7-Br8: 109.1
C6-C7-C9: 115.3
Br8-C7-C9: 104.1
C7-C9-C10: 116.5
C7-C9-O11: 120.5
C10-C9-O11: 123.1

c1ccc(CO[C@@H]2CCCC[C@H]3CCCC[C@H]32)cc1:

bond: length (Å)
C1:C2: 1.389
C2:C3: 1.393
C3:C4: 1.392
C4-C5: 1.507
C5-O6: 1.417
O6-C7: 1.431
C7-C8: 1.527
C8-C9: 1.530
C9-C10: 1.526
C10-C11: 1.527
C11-C12: 1.537
C12-C13: 1.532
C13-C14: 1.523
C14-C15: 1.523
C15-C16: 1.522
C16-C17: 1.530
C4:C18: 1.396
C18:C19: 1.388
C19:C1: 1.393
C17-C7: 1.530
C17-C12: 1.536
C1-H20: 1.081
C2-H21: 1.081
C3-H22: 1.083
C5-H23: 1.095
C5-H24: 1.089
C7-H25: 1.098
C8-H26: 1.091
C8-H27: 1.092
C9-H28: 1.092
C9-H29: 1.095
C10-H30: 1.092
C10-H31: 1.094
C11-H32: 1.093
C11-H33: 1.094
C12-H34: 1.094
C13-H35: 1.092
C13-H36: 1.095
C14-H37: 1.091
C14-H38: 1.094
C15-H39: 1.094
C15-H40: 1.091
C16-H41: 1.096
C16-H42: 1.091
C17-H43: 1.096
C18-H44: 1.083
C19-H45: 1.081

angle: value (degrees)
C2-C1-C19: 119.8
C1-C2-C3: 119.9
C2-C3-C4: 120.7
C3-C4-C5: 121.1
C3-C4-C18: 119.0
C5-C4-C18: 119.9
C4-C5-O6: 112.7
C5-O6-C7: 113.9
O6-C7-C8: 110.9
O6-C7-C17: 105.4
C8-C7-C17: 116.1
C7-C8-C9: 112.8
C8-C9-C10: 116.0
C9-C10-C11: 115.2